Bond dissociation enthalpy by substituent, calculated (isolated molecules, 298.15 K, machine-learned potential, ±0.5 kcal/mol)

substituent: molecule; product; bond dissociation enthalpy (kcal/mol)
methylthio: CSc1ccc(C(C)C)cc1; CSc1c[c]c(C(C)C)cc1 + [H]; 111.6
ethyl: CCc1ccc(C(C)C)cc1; CCc1c[c]c(C(C)C)cc1 + [H]; 111.8
amino: CC(C)c1ccc(N)cc1; CC(C)c1[c]cc(N)cc1 + [H]; 111.8
benzyl: CC(C)c1ccc(Cc2ccccc2)cc1; CC(C)c1[c]cc(Cc2ccccc2)cc1 + [H]; 111.8
methylperoxy: COOc1ccc(C(C)C)cc1; COOc1c[c]c(C(C)C)cc1 + [H]; 111.9
carboxymethyl: CC(C)c1ccc(CC(=O)O)cc1; CC(C)c1[c]cc(CC(=O)O)cc1 + [H]; 112.0
dimethylamino: CC(C)c1ccc(N(C)C)cc1; CC(C)c1[c]cc(N(C)C)cc1 + [H]; 112.0
formyl: CC(C)c1ccc(C=O)cc1; CC(C)c1[c]cc(C=O)cc1 + [H]; 112.0
bromo: CC(C)c1ccc(Br)cc1; CC(C)c1[c]cc(Br)cc1 + [H]; 112.1
acetamido: CC(=O)Nc1ccc(C(C)C)cc1; CC(=O)Nc1c[c]c(C(C)C)cc1 + [H]; 112.1
chloro: CC(C)c1ccc(Cl)cc1; CC(C)c1[c]cc(Cl)cc1 + [H]; 112.2
acetyl: CC(=O)c1ccc(C(C)C)cc1; CC(=O)c1c[c]c(C(C)C)cc1 + [H]; 112.2
carbamoyl: CC(C)c1ccc(C(N)=O)cc1; CC(C)c1[c]cc(C(N)=O)cc1 + [H]; 112.2
dimethoxyphosphoryl: COP(=O)(OC)c1ccc(C(C)C)cc1; COP(=O)(OC)c1c[c]c(C(C)C)cc1 + [H]; 112.2
fluoro: CC(C)c1ccc(F)cc1; CC(C)c1[c]cc(F)cc1 + [H]; 112.2
methylsulfonyloxy: CC(C)c1ccc(OS(C)(=O)=O)cc1; CC(C)c1[c]cc(OS(C)(=O)=O)cc1 + [H]; 112.4
trifluoromethoxy: CC(C)c1ccc(OC(F)(F)F)cc1; CC(C)c1[c]cc(OC(F)(F)F)cc1 + [H]; 112.4
phenyl: CC(C)c1ccc(-c2ccccc2)cc1; CC(C)c1[c]cc(-c2ccccc2)cc1 + [H]; 112.4
methylsulfonyl: CC(C)c1ccc(S(C)(=O)=O)cc1; CC(C)c1[c]cc(S(C)(=O)=O)cc1 + [H]; 112.5

formyl: O=CCNS(=O)(=O)c1ccccc1; O=C[CH]NS(=O)(=O)c1ccccc1 + [H]; 80.7
vinyl: C=CCNS(=O)(=O)c1ccccc1; C=C[CH]NS(=O)(=O)c1ccccc1 + [H]; 80.8
acetyl: CC(=O)CNS(=O)(=O)c1ccccc1; CC(=O)[CH]NS(=O)(=O)c1ccccc1 + [H]; 82.8
ethynyl: C#CCNS(=O)(=O)c1ccccc1; C#C[CH]NS(=O)(=O)c1ccccc1 + [H]; 84.1
phenyl: O=S(=O)(NCc1ccccc1)c1ccccc1; O=S(=O)(N[CH]c1ccccc1)c1ccccc1 + [H]; 84.6
carboxy: O=C(O)CNS(=O)(=O)c1ccccc1; O=C(O)[CH]NS(=O)(=O)c1ccccc1 + [H]; 85.4
carbamoyl: NC(=O)CNS(=O)(=O)c1ccccc1; NC(=O)[CH]NS(=O)(=O)c1ccccc1 + [H]; 86.1
methoxycarbonyl: COC(=O)CNS(=O)(=O)c1ccccc1; COC(=O)[CH]NS(=O)(=O)c1ccccc1 + [H]; 86.3
cyano: N#CCNS(=O)(=O)c1ccccc1; N#C[CH]NS(=O)(=O)c1ccccc1 + [H]; 86.8
nitro: O=[N+]([O-])CNS(=O)(=O)c1ccccc1; O=[N+]([O-])[CH]NS(=O)(=O)c1ccccc1 + [H]; 90.3
methylthio: CSCNS(=O)(=O)c1ccccc1; CS[CH]NS(=O)(=O)c1ccccc1 + [H]; 91.3
dimethylamino: CN(C)CNS(=O)(=O)c1ccccc1; CN(C)[CH]NS(=O)(=O)c1ccccc1 + [H]; 91.5
mercapto: O=S(=O)(NCS)c1ccccc1; O=S(=O)(N[CH]S)c1ccccc1 + [H]; 91.9
methylsulfonyl: CS(=O)(=O)CNS(=O)(=O)c1ccccc1; CS(=O)(=O)[CH]NS(=O)(=O)c1ccccc1 + [H]; 93.4
acetamido: CC(=O)NCNS(=O)(=O)c1ccccc1; CC(=O)N[CH]NS(=O)(=O)c1ccccc1 + [H]; 93.4
amino: NCNS(=O)(=O)c1ccccc1; N[CH]NS(=O)(=O)c1ccccc1 + [H]; 93.6
cyclopropyl: O=S(=O)(NCC1CC1)c1ccccc1; O=S(=O)(N[CH]C1CC1)c1ccccc1 + [H]; 93.6
methyl: CCNS(=O)(=O)c1ccccc1; C[CH]NS(=O)(=O)c1ccccc1 + [H]; 94.4
aminomethyl: NCCNS(=O)(=O)c1ccccc1; NC[CH]NS(=O)(=O)c1ccccc1 + [H]; 94.7
ethyl: CCCNS(=O)(=O)c1ccccc1; CC[CH]NS(=O)(=O)c1ccccc1 + [H]; 94.7
isopropyl: CC(C)CNS(=O)(=O)c1ccccc1; CC(C)[CH]NS(=O)(=O)c1ccccc1 + [H]; 94.8
tert-butyl: CC(C)(C)CNS(=O)(=O)c1ccccc1; CC(C)(C)[CH]NS(=O)(=O)c1ccccc1 + [H]; 95.1
benzyl: O=S(=O)(NCCc1ccccc1)c1ccccc1; O=S(=O)(N[CH]Cc1ccccc1)c1ccccc1 + [H]; 95.1
hydroxy: O=S(=O)(NCO)c1ccccc1; O=S(=O)(N[CH]O)c1ccccc1 + [H]; 95.1
methoxy: COCNS(=O)(=O)c1ccccc1; CO[CH]NS(=O)(=O)c1ccccc1 + [H]; 95.2
hydroxymethyl: O=S(=O)(NCCO)c1ccccc1; O=S(=O)(N[CH]CO)c1ccccc1 + [H]; 95.6
trifluoromethyl: O=S(=O)(NCC(F)(F)F)c1ccccc1; O=S(=O)(N[CH]C(F)(F)F)c1ccccc1 + [H]; 95.6
chloro: O=S(=O)(NCCl)c1ccccc1; O=S(=O)(N[CH]Cl)c1ccccc1 + [H]; 95.9
H: CNS(=O)(=O)c1ccccc1; [CH2]NS(=O)(=O)c1ccccc1 + [H]; 95.9
bromo: O=S(=O)(NCBr)c1ccccc1; O=S(=O)(N[CH]Br)c1ccccc1 + [H]; 96.4
fluoro: O=S(=O)(NCF)c1ccccc1; O=S(=O)(N[CH]F)c1ccccc1 + [H]; 99.9
acetoxy: CC(=O)OCNS(=O)(=O)c1ccccc1; CC(=O)O[CH]NS(=O)(=O)c1ccccc1 + [H]; 100.9